# Conformers of COP(=O)(OC)OCCC(N)=O, calculated (gas phase, atoms numbered as in the SMILES, hydrogens last, ±0.1 kcal/mol)

conformer	shape	energy above the lowest (kcal/mol)
1	C1-O2-P3-O4 -42°; O2-P3-O5-C6 57°; O2-P3-O7-C8 78°; P3-O7-C8-C9 132°; O7-C8-C9-C10 -69°; hydrogen bond N11-H···O4 2.00 Å	0.00
2	C1-O2-P3-O4 47°; O2-P3-O5-C6 -79°; O2-P3-O7-C8 162°; P3-O7-C8-C9 -87°; O7-C8-C9-C10 138°; hydrogen bond N11-H···O4 2.01 Å	0.28
3	C1-O2-P3-O4 45°; O2-P3-O5-C6 -73°; O2-P3-O7-C8 -49°; P3-O7-C8-C9 159°; O7-C8-C9-C10 -64°	0.51
4	C1-O2-P3-O4 -39°; O2-P3-O5-C6 57°; O2-P3-O7-C8 78°; P3-O7-C8-C9 85°; O7-C8-C9-C10 -133°; hydrogen bond N11-H···O4 1.99 Å	1.09
5	C1-O2-P3-O4 -44°; O2-P3-O5-C6 -169°; O2-P3-O7-C8 86°; P3-O7-C8-C9 178°; O7-C8-C9-C10 72°	1.31